# Computed bond lengths and angles (gas phase, atoms numbered as in the SMILES, hydrogens last)

## CO[C@](NNC(F)(F)F)(c1c[nH]nc1O)N(CN)COCCO

bond: length (Å)
C1-O2: 1.422
O2-C3: 1.395
C3-N4: 1.470
N4-N5: 1.414
N5-C6: 1.401
C6-F7: 1.351
C6-F8: 1.327
C6-F9: 1.332
C3-C10: 1.506
C10:C11: 1.377
C11:N12: 1.348
N12:N13: 1.354
N13:C14: 1.318
C14-O15: 1.353
C3-N16: 1.464
N16-C17: 1.455
C17-N18: 1.463
N16-C19: 1.435
C19-O20: 1.423
O20-C21: 1.420
C21-C22: 1.514
C22-O23: 1.410
C14:C10: 1.409

angle: value (degrees)
C1-O2-C3: 115.3
O2-C3-N4: 110.7
O2-C3-C10: 104.5
O2-C3-N16: 109.6
N4-C3-C10: 110.6
N4-C3-N16: 107.5
C10-C3-N16: 113.9
C3-N4-N5: 109.5
N4-N5-C6: 111.0
N5-C6-F7: 114.2
N5-C6-F8: 111.8
N5-C6-F9: 108.5
F7-C6-F8: 106.3
F7-C6-F9: 106.9

## CO[C@H](NN/C=N/O)c1ccnn1C(F)(F)F

bond: length (Å)
C1-O2: 1.415
O2-C3: 1.412
C3-N4: 1.449
N4-N5: 1.412
N5-C6: 1.389
C6=N7: 1.273
N7-O8: 1.411
C3-C9: 1.498
C9:C10: 1.369
C10:C11: 1.411
C11:N12: 1.319
N12:N13: 1.355
N13-C14: 1.424
C14-F15: 1.317
C14-F16: 1.330
C14-F17: 1.329
N13:C9: 1.373

angle: value (degrees)
C1-O2-C3: 112.8
O2-C3-N4: 114.1
O2-C3-C9: 105.4
N4-C3-C9: 110.2
C3-N4-N5: 113.6
N4-N5-C6: 113.9
N5-C6-N7: 119.6
C6-N7-O8: 109.5
C3-C9-C10: 129.2
C3-C9-N13: 124.8
C10-C9-N13: 105.9
C9-C10-C11: 105.1
C10-C11-N12: 112.1
C11-N12-N13: 104.4

## CO[C@H](NO)[C@H]1C[C@H](C)[C@](F)(COc2ccncn2)C[C@@H]1C(F)F

bond: length (Å)
C1-O2: 1.413
O2-C3: 1.422
C3-N4: 1.437
N4-O5: 1.423
C3-C6: 1.536
C6-C7: 1.530
C7-C8: 1.531
C8-C9: 1.528
C8-C10: 1.528
C10-F11: 1.405
C10-C12: 1.516
C12-O13: 1.429
O13-C14: 1.343
C14:C15: 1.399
C15:C16: 1.375
C16:N17: 1.345
N17:C18: 1.323
C18:N19: 1.339
C10-C20: 1.519
C20-C21: 1.529
C21-C22: 1.510
C22-F23: 1.360
C22-F24: 1.370
C21-C6: 1.535
N19:C14: 1.319

angle: value (degrees)
C1-O2-C3: 113.8
O2-C3-N4: 108.3
O2-C3-C6: 112.4
N4-C3-C6: 113.8
C3-N4-O5: 110.9
C3-C6-C7: 114.3
C3-C6-C21: 112.8
C7-C6-C21: 108.7
C6-C7-C8: 111.9
C7-C8-C9: 112.7
C7-C8-C10: 109.5
C9-C8-C10: 112.6
C8-C10-F11: 106.2
C8-C10-C12: 114.1